Conformers of O=[N+]([O-])/C=C\C=C\OC(F)(F)F, calculated (gas phase, atoms numbered as in the SMILES, hydrogens last, ±0.4 kJ/mol)

conformer,shape,relative energy (kJ/mol)
1,O1-N2-C4-C5 1°; C4-C5-C6-C7 180°; C6-C7-O8-C9 -179°; C7-O8-C9-F10 -59°,0.00
2,O1-N2-C4-C5 1°; C4-C5-C6-C7 179°; C6-C7-O8-C9 0°; C7-O8-C9-F10 180°,4.54
3,O1-N2-C4-C5 -12°; C4-C5-C6-C7 17°; C6-C7-O8-C9 -177°; C7-O8-C9-F10 61°,18.72
4,O1-N2-C4-C5 -2°; C4-C5-C6-C7 7°; C6-C7-O8-C9 0°; C7-O8-C9-F10 61°,27.59